**Calculated electron affinities of radicals (isolated molecules, 298.15 K, machine-learned potential, ±0.02 eV)**

| radical | anion | electron affinity (eV) |
| --- | --- | --- |
| O=[N+]([O-])C1[N]C1CO | O=[N+]([O-])C1[N-]C1CO | 2.736 |
| [O]CC1NC1[N+](=O)[O-] | O=[N+]([O-])C1NC1C[O-] | 2.934 |